# Calculated reaction enthalpies from bond strengths (gas phase, 298.15 K, bond dissociation enthalpies in kcal/mol, from a machine-learned potential, ±0.5 kcal/mol)

Nc1ccc(CP)cc1 + ClCl (chlorine) → PCc1ccc(Cl)cc1 + NCl; broken C-N in Nc1ccc(CP)cc1 103.9, Cl-Cl in ClCl (chlorine) 57.8; formed C-Cl in PCc1ccc(Cl)cc1 97.2, N-Cl in NCl 61.3; ΔH 161.7 - 158.5 = 3.2 kcal/mol